Reaction thermochemistry (calculated, isolated molecules, 298.15 K, ±3 kJ/mol)

reaction: ΔH (kJ/mol) | Gibbs energy of reaction (kJ/mol)
- CNS(=O)(=O)CNC(C)=O + ClCl = CNS(=O)(=O)C(Cl)NC(C)=O + Cl: -105 | -104
- CNS(=O)(=O)CNC(C)=O + C = CC + CNS(=O)(=O)CNC=O: 39 | 38
- CCN1CCOC(c2ccccc2)C1 + O[N+](=O)[O-] = CCN1CCOC(c2ccc([N+](=O)[O-])cc2)C1 + O: -130 | -124
- CCN1CCOC(c2ccccc2)C1 + C = CC + CN1CCOC(c2ccccc2)C1: 15 | 12
- N#CC[SiH2]c1ccc(F)cc1 + O[N+](=O)[O-] = N#CC[SiH2]c1ccc(F)cc1[N+](=O)[O-] + O: -130 | -120
- N#CC[SiH2]c1ccc(F)cc1 + O = NC(=O)C[SiH2]c1ccc(F)cc1: -73 | -26
- CC(C)(C)CC(c1ncon1)c1cccc2c1CCS2 + ClCl = CC(C)(C)CC(c1ncon1)c1cc(Cl)cc2c1CCS2 + Cl: -123 | -121
- CC(C)(C)CC(c1ncon1)c1cccc2c1CCS2 + OO = CC(C)(C)CC(c1ncon1)c1cccc2c1CCS2=O + O: -203 | -198
- N#Cc1cnccc1Br + C = C#N + Cc1cnccc1Br: 18 | 16
- N#Cc1cnccc1Br + ClCl = N#Cc1cncc(Cl)c1Br + Cl: -108 | -106
- CC(=O)NCON=O + C = CC + O=CNCON=O: 39 | 38
- CC(=O)NCON=O + O = CC(=O)O + NCON=O: 7 | 2